# Bond lengths and angles, calculated (gas phase, atoms numbered as in the SMILES, hydrogens last)

## CC(C)(C)[C@@H](O)/C=C\[Si](C)(C)C

bond: length (Å)
C1-C2: 1.528
C2-C3: 1.527
C2-C4: 1.527
C2-C5: 1.537
C5-O6: 1.430
C5-C7: 1.499
C7=C8: 1.342
C8-Si9: 1.875
Si9-C10: 1.872
Si9-C11: 1.870
Si9-C12: 1.868
C1-H13: 1.088
C1-H14: 1.091
C1-H15: 1.092
C3-H16: 1.088
C3-H17: 1.091
C3-H18: 1.090
C4-H19: 1.090
C4-H20: 1.090
C4-H21: 1.091
C5-H22: 1.097
O6-H23: 0.960
C7-H24: 1.086
C8-H25: 1.089
C10-H26: 1.091
C10-H27: 1.091
C10-H28: 1.091
C11-H29: 1.091
C11-H30: 1.092
C11-H31: 1.090
C12-H32: 1.091
C12-H33: 1.091
C12-H34: 1.091

angle: value (degrees)
C1-C2-C3: 109.2
C1-C2-C4: 109.3
C1-C2-C5: 108.3
C3-C2-C4: 109.8
C3-C2-C5: 111.4
C4-C2-C5: 108.8
C2-C5-O6: 107.6
C2-C5-C7: 114.5
O6-C5-C7: 109.5
C5-C7-C8: 124.7
C7-C8-Si9: 128.4
C8-Si9-C10: 110.2
C8-Si9-C11: 112.2
C8-Si9-C12: 106.4

## NS(=O)(=O)c1nncc2c1CCC2

bond: length (Å)
N1-S2: 1.620
S2=O3: 1.426
S2=O4: 1.424
S2-C5: 1.780
C5:N6: 1.327
N6:N7: 1.333
N7:C8: 1.333
C8:C9: 1.392
C9:C10: 1.379
C10-C11: 1.501
C11-C12: 1.542
C12-C13: 1.543
C10:C5: 1.391
C13-C9: 1.504
N1-H14: 1.011
N1-H15: 1.011
C8-H16: 1.082
C11-H17: 1.092
C11-H18: 1.088
C12-H19: 1.090
C12-H20: 1.087
C13-H21: 1.093
C13-H22: 1.088

angle: value (degrees)
N1-S2-O3: 107.6
N1-S2-O4: 107.8
N1-S2-C5: 106.5
O3-S2-O4: 121.3
O3-S2-C5: 106.3
O4-S2-C5: 106.4
S2-C5-N6: 116.6
S2-C5-C10: 119.5
N6-C5-C10: 123.8
C5-N6-N7: 119.8
N6-N7-C8: 119.3
N7-C8-C9: 123.0
C8-C9-C10: 117.8
C8-C9-C13: 131.6

## COc1cncc2cc(C(C)(C)C)nnc12

bond: length (Å)
C1-O2: 1.418
O2-C3: 1.342
C3:C4: 1.377
C4:N5: 1.363
N5:C6: 1.307
C6:C7: 1.420
C7:C8: 1.403
C8:C9: 1.374
C9-C10: 1.517
C10-C11: 1.525
C10-C12: 1.532
C10-C13: 1.532
C9:N14: 1.368
N14:N15: 1.298
N15:C16: 1.360
C16:C3: 1.428
C16:C7: 1.402
C1-H17: 1.091
C1-H18: 1.091
C1-H19: 1.084
C4-H20: 1.079
C6-H21: 1.084
C8-H22: 1.081
C11-H23: 1.091
C11-H24: 1.090
C11-H25: 1.091
C12-H26: 1.088
C12-H27: 1.091
C12-H28: 1.091
C13-H29: 1.091
C13-H30: 1.088
C13-H31: 1.091

angle: value (degrees)
C1-O2-C3: 116.7
O2-C3-C4: 125.4
O2-C3-C16: 116.6
C4-C3-C16: 118.0
C3-C4-N5: 123.7
C4-N5-C6: 118.8
N5-C6-C7: 122.8
C6-C7-C8: 124.5
C6-C7-C16: 118.7
C8-C7-C16: 116.8
C7-C8-C9: 118.2
C8-C9-C10: 124.7
C8-C9-N14: 121.4
C10-C9-N14: 113.9

## COCNC(=O)NCl

bond: length (Å)
C1-O2: 1.417
O2-C3: 1.399
C3-N4: 1.442
N4-C5: 1.353
C5=O6: 1.214
C5-N7: 1.410
N7-Cl8: 1.718
C1-H9: 1.092
C1-H10: 1.085
C1-H11: 1.092
C3-H12: 1.090
C3-H13: 1.086
N4-H14: 1.005
N7-H15: 1.010

angle: value (degrees)
C1-O2-C3: 112.8
O2-C3-N4: 113.4
C3-N4-C5: 121.5
N4-C5-O6: 125.5
N4-C5-N7: 116.1
O6-C5-N7: 118.2
C5-N7-Cl8: 118.6